# Calculated geometry and vibrations (gas phase, Å, at the energy minimum)

## O/N=C/[C@@H]1CN[C@@H]2SCCC[C@@H]2C1, C9H16N2OS

29
O/N=C/[C@@H]1CN[C@@H]2SCCC[C@@H]2C1
C 1.67 0.51 -0.14
H 2.15 0.95 0.74
C 1.82 -1.00 -0.08
H 0.08 1.98 -0.12
C -0.31 -1.24 1.08
H -2.43 0.30 2.05
C -2.03 0.63 1.09
H 4.49 2.88 -2.27
N 3.30 1.88 -1.24
C 0.18 0.89 -0.15
C -0.54 0.27 1.04
H 2.02 0.73 -2.34
H -3.92 0.35 0.11
H -3.20 -1.87 0.96
H -2.55 0.38 -1.00
H -3.46 -1.92 -0.78
H -2.12 1.72 1.07
S -1.17 -2.12 -0.30
H -0.74 -1.64 2.01
H 2.87 -1.27 0.03
C 2.35 1.05 -1.36
H 1.46 -1.44 -1.02
H 1.26 -2.51 1.19
C -2.88 0.03 -0.02
C -2.84 -1.49 -0.00
O 3.79 2.26 -2.50
H -0.08 0.65 1.95
H -0.26 0.55 -1.09
N 1.10 -1.52 1.09

Harmonic vibrations (cm^-1): 54, 58, 116, 155, 170, 191, 246, 282, 309, 340, 345, 384, 396, 420, 439, 457, 480, 553, 597, 646, 700, 738, 776, 840, 852, 895, 899, 925, 945, 957, 974, 987, 1021, 1042, 1091, 1093, 1122, 1125, 1147, 1181, 1196, 1203, 1214, 1257, 1264, 1281, 1284, 1298, 1312, 1321, 1339, 1370, 1374, 1383, 1394, 1414, 1418, 1448, 1471, 1486, 1489, 1494, 1498, 1510, 1705, 2973, 3010, 3021, 3031, 3032, 3036, 3048, 3063, 3068, 3082, 3086, 3091, 3102, 3106, 3539, 3846
Zero-point energy: 661 kJ/mol
Entropy at 298.15 K (vibrations below 60 cm^-1 counted as 60): 458.8 J/(mol K)
Rotational constants (GHz): 1.381, 0.378, 0.348

## O/N=C/[C@@H]1CN[C@@H]2SCCC[C@H]2C1, C9H16N2OS

29
O/N=C/[C@@H]1CN[C@@H]2SCCC[C@H]2C1
S -2.08 -1.45 0.85
C 0.98 0.53 -1.10
H -1.31 3.01 -0.36
C -0.99 2.04 -0.71
O 1.31 3.07 2.64
H 0.70 0.33 -2.13
C -1.20 -0.32 -0.25
C 0.32 -0.51 -0.19
H 2.07 0.44 -1.04
C 1.18 2.38 0.55
H -1.54 -0.51 -1.27
H 0.91 2.64 -1.51
H 0.53 -3.98 0.02
C 0.74 -1.92 -0.59
N -1.62 1.02 0.12
H -1.38 1.19 1.09
H 0.68 3.30 3.32
H 0.50 -2.83 1.35
H 0.63 -0.33 0.85
H -1.71 -3.21 -0.72
H 1.84 -1.98 -0.59
C -1.35 -3.00 0.29
C 0.54 1.96 -0.74
N 0.49 2.72 1.56
H -1.35 1.91 -1.73
C 0.17 -2.99 0.33
H -1.76 -3.77 0.95
H 0.42 -2.11 -1.62
H 2.27 2.37 0.62

Harmonic vibrations (cm^-1): 51, 70, 110, 147, 177, 218, 270, 288, 308, 334, 347, 354, 395, 398, 417, 480, 512, 527, 567, 697, 751, 783, 829, 832, 856, 888, 903, 926, 952, 966, 981, 988, 1008, 1051, 1059, 1090, 1103, 1126, 1147, 1155, 1167, 1207, 1216, 1235, 1267, 1270, 1290, 1303, 1324, 1330, 1354, 1370, 1379, 1384, 1388, 1395, 1398, 1445, 1471, 1481, 1485, 1490, 1496, 1498, 1703, 2989, 3002, 3009, 3016, 3021, 3030, 3034, 3038, 3058, 3063, 3080, 3097, 3104, 3110, 3506, 3844
Zero-point energy: 660 kJ/mol
Entropy at 298.15 K (vibrations below 60 cm^-1 counted as 60): 455.8 J/(mol K)
Rotational constants (GHz): 1.168, 0.440, 0.420